# Isomers of C10H12O2 (computed, gas phase, 298.15 K, from a machine-learned potential, ±0.2 kcal/mol)

isomer: ΔH relative to the lowest isomer listed (kcal/mol)
C=CCCC(=O)/C=C(\O)C#CC: 0.0
C=CCCC(=O)/C=C(/O)C#CC: 9.4